## Electron affinities of radicals (calculated, gas phase, 298.15 K, machine-learned potential, ±0.4 kcal/mol)

radical: anion; electron affinity (kcal/mol)
[CH2]C(=O)OCC=CC: [CH2-]C(=O)OCC=CC; 40.6
CC=CC[S]: CC=CC[S-]; 47.6